## Calculated vibrations (gas phase, harmonic)

### CS(=O)(=O)/C=C/C=C\C#N, C6H7NO2S

Harmonic vibrations (cm^-1): 32, 70, 96, 157, 168, 211, 264, 292, 307, 336, 364, 449, 499, 533, 556, 687, 752, 776, 823, 858, 930, 975, 981, 984, 1019, 1124, 1176, 1210, 1263, 1314, 1354, 1386, 1423, 1461, 1462, 1619, 1677, 2274, 3060, 3164, 3170, 3177, 3185, 3188, 3214
Zero-point energy: 3.349 eV
Entropy at 298.15 K (vibrations below 60 cm^-1 counted as 60): 427.8 J/(mol K)
Rotational constants (GHz): 2.622, 0.519, 0.479

### CS(=O)(=O)/C=C\C=C/C#N, C6H7NO2S

Harmonic vibrations (cm^-1): 27, 45, 104, 163, 194, 210, 256, 280, 320, 347, 394, 469, 496, 570, 590, 720, 730, 751, 798, 820, 924, 975, 980, 997, 1023, 1084, 1178, 1216, 1275, 1353, 1372, 1378, 1439, 1460, 1462, 1605, 1672, 2270, 3060, 3152, 3165, 3178, 3189, 3211, 3240
Zero-point energy: 3.356 eV
Entropy at 298.15 K (vibrations below 60 cm^-1 counted as 60): 425.0 J/(mol K)
Rotational constants (GHz): 3.292, 0.504, 0.484

### CS(=O)(=O)/C=C\C=C\C#N, C6H7NO2S

Harmonic vibrations (cm^-1): 19, 82, 114, 131, 195, 219, 231, 265, 310, 346, 387, 471, 490, 544, 549, 635, 726, 749, 808, 865, 975, 978, 986, 1016, 1024, 1100, 1179, 1236, 1293, 1323, 1354, 1381, 1407, 1459, 1462, 1620, 1676, 2274, 3059, 3146, 3164, 3176, 3184, 3194, 3230
Zero-point energy: 3.350 eV
Entropy at 298.15 K (vibrations below 60 cm^-1 counted as 60): 426.1 J/(mol K)
Rotational constants (GHz): 2.933, 0.497, 0.469